**Enthalpies of homolysis, computed (gas phase, 298.15 K, some bonds left out, ±0.5 kcal/mol)**

**CC(=O)C(C)(C)CCO**

| bond | radicals formed | enthalpy of homolysis (kcal/mol) |
| --- | --- | --- |
| C-C | [CH3] + CC(C)([C]=O)CCO | 84.2 |
| C-C | C[C]=O + C[C](C)CCO | 81.4 |
| C-C | C[C](CCO)C(C)=O + [CH3] | 77.2 |
| C-C | C[C](C)C(C)=O + [CH2]CO | 78.7 |
| C-C | [CH2]C(C)(C)C(C)=O + [CH2]O | 87.7 |
| C-O | [CH2]CC(C)(C)C(C)=O + [OH] | 95.3 |
| C-H | [CH2]C(=O)C(C)(C)CCO + [H] | 96.7 |
| C-H | [CH2]C(C)(CCO)C(C)=O + [H] | 101.7 |
| C-H | CC(=O)C(C)(C)[CH]CO + [H] | 100.0 |
| C-H | CC(=O)C(C)(C)C[CH]O + [H] | 93.0 |
| O-H | CC(=O)C(C)(C)CC[O] + [H] | 106.4 |

**CC(=O)C(C)(C)CF**

| bond | radicals formed | enthalpy of homolysis (kcal/mol) |
| --- | --- | --- |
| C-C | [CH3] + CC(C)([C]=O)CF | 83.7 |
| C-C | C[C]=O + C[C](C)CF | 79.4 |
| C-C | C[C](CF)C(C)=O + [CH3] | 79.5 |
| C-C | C[C](C)C(C)=O + [CH2]F | 79.4 |
| C-F | [CH2]C(C)(C)C(C)=O + [F] | 112.6 |
| C-H | [CH2]C(=O)C(C)(C)CF + [H] | 96.1 |
| C-H | [CH2]C(C)(CF)C(C)=O + [H] | 101.6 |
| C-H | CC(=O)C(C)(C)[CH]F + [H] | 99.2 |

**CC(=O)C(C)(C)CO**

| bond | radicals formed | enthalpy of homolysis (kcal/mol) |
| --- | --- | --- |
| C-C | [CH3] + CC(C)([C]=O)CO | 84.0 |
| C-C | C[C]=O + C[C](C)CO | 82.2 |
| C-C | C[C](CO)C(C)=O + [CH3] | 80.2 |
| C-C | C[C](C)C(C)=O + [CH2]O | 76.8 |
| C-O | [CH2]C(C)(C)C(C)=O + [OH] | 96.5 |
| C-H | [CH2]C(=O)C(C)(C)CO + [H] | 95.9 |
| C-H | [CH2]C(C)(CO)C(C)=O + [H] | 101.0 |
| C-H | CC(=O)C(C)(C)[CH]O + [H] | 94.9 |
| O-H | CC(=O)C(C)(C)C[O] + [H] | 106.7 |

**CC(=O)CC(C)(C)Br**

| bond | radicals formed | enthalpy of homolysis (kcal/mol) |
| --- | --- | --- |
| C-C | [CH3] + CC(C)(Br)C[C]=O | 84.3 |
| C-C | C[C]=O + [CH2]C(C)(C)Br | 80.5 |
| C-C | [CH2]C(C)=O + C[C](C)Br | 81.5 |
| C-C | C[C](Br)CC(C)=O + [CH3] | 87.7 |
| C-Br | C[C](C)CC(C)=O + [Br] | 69.5 |
| C-H | [CH2]C(=O)CC(C)(C)Br + [H] | 96.1 |
| C-H | CC(=O)[CH]C(C)(C)Br + [H] | 93.5 |
| C-H | [CH2]C(C)(Br)CC(C)=O + [H] | 99.9 |

**CC(=O)CC(C)(C)CN**

| bond | radicals formed | enthalpy of homolysis (kcal/mol) |
| --- | --- | --- |
| C-C | [CH3] + CC(C)(CN)C[C]=O | 84.6 |
| C-C | C[C]=O + [CH2]C(C)(C)CN | 84.4 |
| C-C | [CH2]C(C)=O + C[C](C)CN | 82.3 |
| C-C | C[C](CN)CC(C)=O + [CH3] | 87.2 |
| C-C | C[C](C)CC(C)=O + [CH2]N | 79.9 |
| C-N | [CH2]C(C)(C)CC(C)=O + [NH2] | 87.9 |
| C-H | [CH2]C(=O)CC(C)(C)CN + [H] | 95.6 |
| C-H | CC(=O)[CH]C(C)(C)CN + [H] | 93.2 |
| C-H | [CH2]C(C)(CN)CC(C)=O + [H] | 101.9 |
| C-H | CC(=O)CC(C)(C)[CH]N + [H] | 93.2 |
| N-H | CC(=O)CC(C)(C)C[NH] + [H] | 99.2 |

**CC(=O)CC(C)(C)N**

| bond | radicals formed | enthalpy of homolysis (kcal/mol) |
| --- | --- | --- |
| C-C | [CH3] + CC(C)(N)C[C]=O | 84.4 |
| C-C | C[C]=O + [CH2]C(C)(C)N | 84.1 |
| C-C | [CH2]C(C)=O + C[C](C)N | 77.0 |
| C-C | C[C](N)CC(C)=O + [CH3] | 81.6 |
| C-N | C[C](C)CC(C)=O + [NH2] | 86.0 |
| C-H | [CH2]C(=O)CC(C)(C)N + [H] | 97.2 |
| C-H | CC(=O)[CH]C(C)(C)N + [H] | 93.0 |
| C-H | [CH2]C(C)(N)CC(C)=O + [H] | 101.7 |
| N-H | CC(=O)CC(C)(C)[NH] + [H] | 101.7 |

**CC(=O)CC(C)(C)O**

| bond | radicals formed | enthalpy of homolysis (kcal/mol) |
| --- | --- | --- |
| C-C | [CH3] + CC(C)(O)C[C]=O | 85.3 |
| C-C | C[C]=O + [CH2]C(C)(C)O | 86.3 |
| C-C | [CH2]C(C)=O + C[C](C)O | 82.1 |
| C-C | C[C](O)CC(C)=O + [CH3] | 85.0 |
| C-O | C[C](C)CC(C)=O + [OH] | 97.7 |
| C-H | [CH2]C(=O)CC(C)(C)O + [H] | 96.4 |
| C-H | CC(=O)[CH]C(C)(C)O + [H] | 93.7 |
| O-H | CC(=O)CC(C)(C)[O] + [H] | 109.2 |

**CC(=O)NC(C)(C)C**

| bond | radicals formed | enthalpy of homolysis (kcal/mol) |
| --- | --- | --- |
| C-C | [CH3] + CC(C)(C)N[C]=O | 86.9 |
| C-N | C[C]=O + CC(C)(C)[NH] | 95.6 |
| C-N | CC([NH])=O + C[C](C)C | 94.1 |
| C-C | C[C](C)NC(C)=O + [CH3] | 84.9 |
| C-H | [CH2]C(=O)NC(C)(C)C + [H] | 98.4 |
| N-H | CC(=O)[N]C(C)(C)C + [H] | 107.8 |
| C-H | [CH2]C(C)(C)NC(C)=O + [H] | 103.2 |